**Calculated isomers of C9H16FNO3S (gas phase, 298.15 K, machine-learned potential, ±1 kJ/mol)**

| isomer | ΔH relative to the lowest isomer listed (kJ/mol) |
| --- | --- |
| C[C@@H]([C@@H]1C[C@H](C(N)=O)C[C@H]1F)S(C)(=O)=O | 0.0 |
| C[C@@H]([C@@H]1C[C@H](C(N)=O)C[C@@H]1F)S(C)(=O)=O | 2.5 |
| C[C@@H]([C@@H]1C[C@@H](C(N)=O)C[C@H]1F)S(C)(=O)=O | 2.6 |
| C[C@@H]([C@H]1C[C@@H](C(N)=O)C[C@@H]1F)S(C)(=O)=O | 0.8 |